Calculated tautomers (gas phase, 298.15 K, from a machine-learned potential, ±0.018 eV)

{"tautomer_a": "Cc1ccc2cc(S)oc2c1", "tautomer_b": "Cc1ccc2c(c1)OC(=S)C2", "delta_h_a_to_b_ev": 0.000, "delta_g_a_to_b_ev": 0.018}
{"tautomer_a": "CN(C)C1C(=O)OCC1C1CC1", "tautomer_b": "CN(C)C1=C(O)OCC1C1CC1", "delta_h_a_to_b_ev": 0.968, "delta_g_a_to_b_ev": 0.956}
{"tautomer_a": "CC(=O)NC=CCC=O", "tautomer_b": "CC(O)=NC=CCC=O", "delta_h_a_to_b_ev": 0.588, "delta_g_a_to_b_ev": 0.606}
{"tautomer_a": "CC(=O)NC=CCC=O", "tautomer_b": "CC(=O)N=CCCC=O", "delta_h_a_to_b_ev": 0.296, "delta_g_a_to_b_ev": 0.280}
{"tautomer_a": "CC(=O)NC=CCC=O", "tautomer_b": "CC(=O)N=CCC=CO", "delta_h_a_to_b_ev": 0.597, "delta_g_a_to_b_ev": 0.620}
{"tautomer_a": "CC(=O)NC=CCC=O", "tautomer_b": "CC(O)=NC=CC=CO", "delta_h_a_to_b_ev": 0.747, "delta_g_a_to_b_ev": 0.737}